# Deprotonation enthalpies of CC(=O)OC(=O)Cc1ccc(N)cc1 (calculated, gas phase, 298.15 K, ±0.03 eV)

ion formed                     atom  deprotonation enthalpy (eV)
CC(=O)OC(=O)[CH-]c1ccc(N)cc1   C     14.858
[CH2-]C(=O)OC(=O)Cc1ccc(N)cc1  C     15.375
CC(=O)OC(=O)Cc1ccc([NH-])cc1   N     15.441